# Electron affinities of radicals, calculated (isolated molecules, 298.15 K, from a machine-learned potential, ±1.9 kJ/mol)

radical,anion,electron affinity (kJ/mol)
[NH]NC1CCSCO1,[NH-]NC1CCSCO1,38.7